Bond strengths (computed, gas phase, 298.15 K, some bonds left out, ±0.02 eV)

CC(=O)OC1CC(C=O)CCC1C(N)=O:

| bond | radicals formed | bond dissociation enthalpy (eV) |
| --- | --- | --- |
| N-H | CC(=O)OC1CC(C=O)CCC1C([NH])=O + [H] | 4.873 |
| C-H | CC(=O)OC1[CH]C(C=O)CCC1C(N)=O + [H] | 4.374 |
| C-H | CC(=O)OC1CC(C=O)C[CH]C1C(N)=O + [H] | 4.339 |
| C-O | C[C]=O + NC(=O)C1CCC(C=O)CC1[O] | 4.336 |
| C-N | CC(=O)OC1CC(C=O)CCC1[C]=O + [NH2] | 4.317 |
| C-H | CC(=O)OC1CC(C=O)[CH]CC1C(N)=O + [H] | 4.315 |
| C-H | [CH2]C(=O)OC1CC(C=O)CCC1C(N)=O + [H] | 4.302 |
| C-H | CC(=O)O[C]1CC(C=O)CCC1C(N)=O + [H] | 4.260 |
| C-C | [CH3] + NC(=O)C1CCC(C=O)CC1O[C]=O | 4.094 |
| C-O | CC([O])=O + NC(=O)C1[CH]CC(C=O)CC1 | 3.959 |
| C-H | CC(=O)OC1CC([C]=O)CCC1C(N)=O + [H] | 3.881 |
| C-H | CC(=O)OC1C[C](C=O)CCC1C(N)=O + [H] | 3.789 |
| C-C | CC(=O)OC1[CH]CCC(C=O)C1 + N[C]=O | 3.784 |
| C-C | CC(=O)OC1C[CH]CCC1C(N)=O + [CH]=O | 3.573 |

O=CC1CCCC1C=O:

| bond | radicals formed | bond dissociation enthalpy (eV) |
| --- | --- | --- |
| C-H | O=CC1[CH]CCC1C=O + [H] | 4.247 |
| C-H | O=CC1C[CH]CC1C=O + [H] | 4.203 |
| C-H | O=[C]C1CCCC1C=O + [H] | 3.894 |
| C-H | O=C[C]1CCCC1C=O + [H] | 3.728 |
| C-C | [CH]=O + O=CC1[CH]CCC1 | 3.521 |

FC(F)(F)c1ccccc1:

| bond | radicals formed | bond dissociation enthalpy (eV) |
| --- | --- | --- |
| C-F | [F] + F[C](F)c1ccccc1 | 5.178 |
| C-H | FC(F)(F)c1[c]cccc1 + [H] | 4.947 |
| C-H | FC(F)(F)c1c[c]ccc1 + [H] | 4.913 |
| C-H | FC(F)(F)c1cc[c]cc1 + [H] | 4.904 |
| C-C | F[C](F)F + [c]1ccccc1 | 4.790 |